Bond dissociation enthalpy by substituent, calculated (isolated molecules, 298.15 K, ±2 kJ/mol):

substituent,molecule,product,bond dissociation enthalpy (kJ/mol)
phenyl,O=[N+]([O-])Nc1ccc(-c2ccccc2)o1,O=[N+]([O-])Nc1c[c]c(-c2ccccc2)o1 + [H],502.2
H,2-nitroaminofuran (O=[N+]([O-])Nc1ccco1),O=[N+]([O-])Nc1c[c]co1 + [H],503.8
methylthio,CSc1ccc(N[N+](=O)[O-])o1,CSc1[c]cc(N[N+](=O)[O-])o1 + [H],505.0
methoxycarbonyl,COC(=O)c1ccc(N[N+](=O)[O-])o1,COC(=O)c1[c]cc(N[N+](=O)[O-])o1 + [H],506.2
carboxy,O=C(O)c1ccc(N[N+](=O)[O-])o1,O=C(O)c1[c]cc(N[N+](=O)[O-])o1 + [H],506.8
carbamoyl,NC(=O)c1ccc(N[N+](=O)[O-])o1,NC(=O)c1[c]cc(N[N+](=O)[O-])o1 + [H],509.9
hydroxy,O=[N+]([O-])Nc1ccc(O)o1,O=[N+]([O-])Nc1c[c]c(O)o1 + [H],511.2
nitro,O=[N+]([O-])Nc1ccc([N+](=O)[O-])o1,O=[N+]([O-])Nc1c[c]c([N+](=O)[O-])o1 + [H],512.4